Computed positions (Å), molecules relaxed and distorted. Atoms in the order of the SMILES, hydrogens last

# NCC(=O)/C=C\[C@@H](O)C1CC1

1.613 eV higher:
Positions:
N1 3.701 -2.549 0.613
C2 2.383 -2.424 0.974
C3 1.482 -1.381 0.334
O4 1.947 -0.513 -0.388
C5 0.042 -1.505 0.633
C6 -0.864 -0.534 0.440
C7 -0.584 0.843 -0.121
O8 -0.255 0.771 -1.496
C9 -1.791 1.729 0.044
C10 -1.975 2.926 -0.836
C11 -2.868 1.724 -1.003
H12 3.958 -2.235 -0.276
H13 4.119 -1.396 1.085
H14 2.195 -2.418 2.050
H15 2.040 -3.402 0.622
H16 -0.275 -2.447 1.066
H17 -1.896 -0.744 0.705
H18 0.255 1.277 0.433
H19 0.624 0.371 -1.514
H20 -2.116 1.828 1.071
H21 -1.232 3.084 -1.602
H22 -2.396 3.816 -0.395
H23 -2.697 1.113 -1.876
H24 -3.893 1.801 -0.674

Relaxed:
Positions:
N1 3.797 -2.282 0.722
C2 2.383 -2.424 0.974
C3 1.482 -1.381 0.334
O4 1.947 -0.513 -0.388
C5 0.042 -1.505 0.633
C6 -0.864 -0.534 0.440
C7 -0.584 0.843 -0.121
O8 -0.255 0.771 -1.496
C9 -1.791 1.729 0.044
C10 -1.975 2.926 -0.836
C11 -2.868 1.724 -1.003
H12 3.958 -2.235 -0.276
H13 4.119 -1.396 1.085
H14 2.195 -2.418 2.050
H15 2.040 -3.402 0.622
H16 -0.275 -2.447 1.066
H17 -1.896 -0.744 0.705
H18 0.255 1.277 0.433
H19 0.624 0.371 -1.514
H20 -2.116 1.828 1.071
H21 -1.232 3.084 -1.602
H22 -2.396 3.816 -0.395
H23 -2.697 1.113 -1.876
H24 -3.893 1.801 -0.674

# C#CC[C@@H](NC(C)=O)OC(C)=O

Relaxed:
Positions:
C1 -2.909 1.714 -0.063
C2 -1.720 1.840 -0.211
C3 -0.270 1.953 -0.345
C4 0.445 0.649 -0.017
N5 0.050 0.151 1.252
C6 0.867 -0.693 1.961
C7 0.256 -1.286 3.204
O8 2.005 -0.932 1.613
O9 0.121 -0.358 -1.000
C10 0.818 -0.287 -2.153
C11 0.475 -1.432 -3.056
O12 1.601 0.593 -2.400
H13 -3.963 1.623 0.044
H14 0.000 2.247 -1.358
H15 0.101 2.722 0.332
H16 1.521 0.790 -0.023
H17 -0.928 0.198 1.484
H18 0.108 -2.351 3.038
H19 0.957 -1.169 4.024
H20 -0.696 -0.830 3.468
H21 1.009 -1.324 -3.992
H22 0.751 -2.366 -2.572
H23 -0.599 -1.454 -3.231

11.555 eV higher:
Positions:
C1 -2.971 1.704 -0.061
C2 -1.800 1.753 -0.391
C3 -0.270 1.888 -0.469
C4 0.541 0.724 0.033
N5 -0.044 0.117 1.419
C6 0.816 -0.785 1.955
C7 0.231 -1.303 3.324
O8 1.867 -0.920 1.800
O9 0.185 -0.302 -0.939
C10 0.854 -0.255 -2.095
C11 0.415 -1.367 -3.215
O12 1.608 0.364 -2.507
H13 -4.020 1.681 0.033
H14 0.046 2.193 -1.439
H15 0.136 2.690 0.331
H16 1.328 1.079 -0.202
H17 -0.874 0.076 1.387
H18 0.099 -2.293 3.176
H19 0.766 -1.293 4.006
H20 -0.747 -0.875 3.689
H21 0.894 -1.390 -3.856
H22 0.717 -2.365 -2.719
H23 -0.603 -1.746 -3.224

# CC#C/C=N/C(=O)CSC

0.806 eV higher:
Positions:
C1 2.752 3.872 0.298
C2 1.862 2.716 0.404
C3 1.147 1.745 0.429
C4 0.279 0.690 0.506
N5 0.668 -0.459 0.721
C6 -0.383 -1.479 0.903
O7 -1.171 -1.398 1.724
C8 -0.282 -2.576 -0.174
S9 -1.161 -1.954 -1.650
C10 -2.777 -2.092 -1.083
H11 3.473 3.800 -0.610
H12 2.237 4.794 0.096
H13 3.394 3.980 1.248
H14 -0.729 0.901 0.241
H15 -0.725 -3.501 0.161
H16 0.789 -2.717 -0.469
H17 -2.934 -1.457 -0.145
H18 -3.463 -1.694 -1.845
H19 -3.122 -3.089 -0.837

Relaxed:
Positions:
C1 2.799 3.885 0.291
C2 1.912 2.733 0.372
C3 1.193 1.765 0.445
C4 0.272 0.678 0.502
N5 0.641 -0.505 0.805
C6 -0.357 -1.494 0.873
O7 -1.224 -1.497 1.717
C8 -0.245 -2.552 -0.191
S9 -1.125 -1.969 -1.663
C10 -2.818 -2.069 -1.053
H11 3.499 3.765 -0.533
H12 2.230 4.798 0.131
H13 3.370 3.991 1.212
H14 -0.768 0.907 0.270
H15 -0.680 -3.485 0.160
H16 0.790 -2.699 -0.490
H17 -2.947 -1.468 -0.156
H18 -3.453 -1.683 -1.846
H19 -3.088 -3.102 -0.845